Distorted molecules, calculated positions (Å), relaxed positions (Å), forces (eV/Å, ±0.009) and work on the way back, half of force times distance (eV). Atoms in the order of the SMILES, hydrogens last

**O=[N+]([O-])[C@H]1CC[C@@H]1C1CCC1**

| atom | x (Å) | y (Å) | z (Å) | x0 (Å) | y0 (Å) | z0 (Å) | Fx (eV/Å) | Fy (eV/Å) | Fz (eV/Å) | work (eV) |
| --- | --- | --- | --- | --- | --- | --- | --- | --- | --- | --- |
| O1 | 1.634 | -2.846 | -0.902 | 1.629 | -2.827 | -0.926 | -0.605 | 1.962 | -0.853 | 0.030 |
| N2 | 1.177 | -1.826 | -1.497 | 1.164 | -1.855 | -1.504 | -0.439 | -2.935 | -0.469 | 0.047 |
| O3 | 0.502 | -1.906 | -2.536 | 0.494 | -1.901 | -2.526 | 0.754 | 0.407 | 1.084 | 0.003 |
| C4 | 1.406 | -0.521 | -0.896 | 1.409 | -0.515 | -0.906 | 0.304 | 0.675 | -0.659 | 0.006 |
| C5 | 1.870 | 0.603 | -1.843 | 1.834 | 0.618 | -1.846 | -1.382 | 0.454 | -0.744 | 0.029 |
| C6 | 0.915 | 1.561 | -1.053 | 0.926 | 1.556 | -1.017 | 2.247 | -0.521 | 2.373 | 0.056 |
| C7 | 0.169 | 0.320 | -0.541 | 0.159 | 0.302 | -0.529 | -0.381 | -0.283 | 0.659 | 0.008 |
| C8 | -0.339 | 0.213 | 0.891 | -0.346 | 0.217 | 0.881 | -0.325 | 0.492 | -1.377 | 0.009 |
| C9 | -1.075 | -1.038 | 1.342 | -1.074 | -1.072 | 1.330 | 0.339 | -2.399 | -1.213 | 0.048 |
| C10 | -1.977 | -0.168 | 2.175 | -2.028 | -0.185 | 2.159 | -2.622 | -1.041 | -0.015 | 0.076 |
| C11 | -1.606 | 0.983 | 1.299 | -1.618 | 1.008 | 1.268 | -0.880 | 1.987 | -1.784 | 0.058 |
| H12 | 2.096 | -0.698 | -0.097 | 2.082 | -0.679 | -0.068 | 0.138 | 0.033 | 0.567 | 0.008 |
| H13 | 2.918 | 0.836 | -1.914 | 2.897 | 0.835 | -1.910 | 0.326 | 0.007 | 0.131 | -0.003 |
| H14 | 1.445 | 0.463 | -2.856 | 1.422 | 0.446 | -2.837 | 0.333 | -0.184 | 0.548 | 0.003 |
| H15 | 0.371 | 2.322 | -1.514 | 0.363 | 2.313 | -1.553 | -0.795 | 0.958 | -1.057 | 0.019 |
| H16 | 1.489 | 2.045 | -0.196 | 1.471 | 2.024 | -0.197 | -0.651 | -0.579 | -0.949 | 0.012 |
| H17 | -0.639 | 0.102 | -1.237 | -0.632 | 0.061 | -1.243 | -0.021 | -0.248 | -0.073 | 0.005 |
| H18 | 0.438 | 0.439 | 1.583 | 0.462 | 0.451 | 1.582 | 0.816 | 0.238 | 0.572 | 0.011 |
| H19 | -0.485 | -1.826 | 1.835 | -0.496 | -1.836 | 1.845 | -0.213 | 0.266 | -0.120 | -0.001 |
| H20 | -1.602 | -1.537 | 0.461 | -1.596 | -1.528 | 0.487 | 0.470 | 0.738 | 1.114 | 0.019 |
| H21 | -3.059 | -0.463 | 2.209 | -3.080 | -0.458 | 2.191 | 0.932 | 0.317 | 0.005 | -0.009 |
| H22 | -1.650 | -0.069 | 3.176 | -1.663 | -0.059 | 3.178 | 0.521 | 0.166 | 1.014 | -0.002 |
| H23 | -2.342 | 1.100 | 0.410 | -2.284 | 1.102 | 0.410 | 1.224 | -0.269 | 1.343 | 0.035 |
| H24 | -1.472 | 1.977 | 1.746 | -1.494 | 1.983 | 1.733 | -0.090 | -0.238 | -0.096 | 0.001 |

Sum of the work: 0.471 eV. Energy above the relaxed shape: 0.480 eV

**C/N=C(/CC#N)Cc1ccccc1**

| atom | x (Å) | y (Å) | z (Å) | x0 (Å) | y0 (Å) | z0 (Å) | Fx (eV/Å) | Fy (eV/Å) | Fz (eV/Å) | work (eV) |
| --- | --- | --- | --- | --- | --- | --- | --- | --- | --- | --- |
| C1 | 2.675 | -1.166 | -1.747 | 2.731 | -1.030 | -1.811 | 1.731 | 6.223 | -4.466 | 0.615 |
| N2 | 2.332 | -1.320 | -0.465 | 2.410 | -1.219 | -0.406 | 9.228 | -1.313 | 0.300 | 0.302 |
| C3 | 1.323 | -1.166 | 0.069 | 1.209 | -1.132 | -0.002 | -12.630 | 1.662 | -1.062 | 0.786 |
| C4 | 0.943 | -1.320 | 1.478 | 0.994 | -1.311 | 1.491 | 4.216 | 4.425 | 1.782 | 0.139 |
| C5 | -0.068 | -2.140 | 1.852 | -0.067 | -2.275 | 1.784 | -7.851 | -9.902 | -0.294 | 0.674 |
| N6 | -0.933 | -3.057 | 1.845 | -0.920 | -3.031 | 1.976 | 5.274 | 6.092 | 0.523 | 0.148 |
| C7 | 0.045 | -0.908 | -0.914 | -0.037 | -0.858 | -0.814 | -5.192 | -0.829 | 11.845 | 0.784 |
| C8 | -0.894 | 0.533 | -0.360 | -0.778 | 0.352 | -0.301 | 0.947 | -10.813 | -0.782 | 1.010 |
| C9 | -2.039 | 0.134 | 0.249 | -2.001 | 0.224 | 0.353 | 0.294 | 2.863 | 1.521 | 0.214 |
| C10 | -2.523 | 1.211 | 0.997 | -2.661 | 1.346 | 0.845 | -5.177 | 3.840 | 1.404 | 0.510 |
| C11 | -2.160 | 2.603 | 0.885 | -2.101 | 2.609 | 0.690 | 4.559 | -4.322 | -5.241 | 0.633 |
| C12 | -0.939 | 2.771 | -0.199 | -0.877 | 2.745 | 0.041 | -5.253 | 6.081 | 6.586 | 0.548 |
| C13 | -0.297 | 1.683 | -0.314 | -0.220 | 1.624 | -0.447 | 7.064 | -0.688 | -5.955 | 0.688 |
| H14 | 2.162 | -0.279 | -2.546 | 2.122 | -0.274 | -2.310 | 0.355 | -2.029 | 2.634 | 0.299 |
| H15 | 3.721 | -0.804 | -1.934 | 3.774 | -0.738 | -1.887 | -0.612 | -0.749 | 0.821 | -0.022 |
| H16 | 2.548 | -1.984 | -2.301 | 2.612 | -1.975 | -2.341 | -0.441 | -3.624 | -1.994 | 0.009 |
| H17 | 2.026 | -1.563 | 1.837 | 1.929 | -1.641 | 1.936 | -2.070 | 0.404 | 0.798 | 0.124 |
| H18 | 0.448 | -0.313 | 1.910 | 0.709 | -0.357 | 1.937 | 2.026 | -1.257 | -1.008 | 0.278 |
| H19 | 0.135 | -0.830 | -1.824 | 0.215 | -0.731 | -1.864 | 1.857 | 0.866 | -9.231 | 0.302 |
| H20 | -0.814 | -1.930 | -0.789 | -0.683 | -1.735 | -0.741 | 2.659 | 3.069 | -0.090 | 0.471 |
| H21 | -2.398 | -0.838 | 0.421 | -2.434 | -0.759 | 0.483 | -0.339 | -0.992 | -0.384 | -0.045 |
| H22 | -3.626 | 1.224 | 1.480 | -3.609 | 1.232 | 1.350 | 2.673 | -0.890 | -0.508 | 0.052 |
| H23 | -2.679 | 3.407 | 1.244 | -2.614 | 3.480 | 1.070 | -1.262 | 1.656 | 0.989 | -0.067 |
| H24 | -0.438 | 3.734 | -0.298 | -0.437 | 3.725 | -0.084 | -0.539 | -0.063 | -0.306 | -0.033 |
| H25 | 0.646 | 1.680 | -1.065 | 0.735 | 1.734 | -0.947 | -1.517 | 0.294 | 2.118 | 0.065 |

Sum of the work: 8.487 eV. Energy above the relaxed shape: 9.070 eV